Calculated deprotonation enthalpies of [N-]=[N+]=NCCCCCO (gas phase, 298.15 K, from a machine-learned potential, ±0.5 kcal/mol):

{"ion_formed": "[N-]=[N+]=NCCCCC[O-]", "atom": "O", "deprotonation_enthalpy_kcal_per_mol": 370.6}